## Computed geometry (isolated molecules, Å, at the energy minimum)

### C[C@@H]1O[C@H]1OC(F)(F)F, C4H5F3O2

Rotational constants (GHz): 4.099, 0.882, 0.860

14
C[C@@H]1O[C@H]1OC(F)(F)F
C -0.627 0.351 0.968
H -1.539 -1.518 1.451
O 1.140 0.660 -0.662
H 0.170 -1.174 -0.454
C 0.069 -0.124 -0.211
F 0.524 0.635 -2.803
H -0.656 -0.760 2.788
H -2.227 -0.126 2.290
H -0.309 1.318 1.341
F 1.942 -0.818 -2.120
C -1.302 -0.572 1.931
C 1.514 0.436 -1.938
F 2.503 1.259 -2.223
O -1.203 0.432 -0.360

### O=C[C@@H]1CCCCCC[C@@H]1F, C9H15FO

Rotational constants (GHz): 1.367, 0.905, 0.749

26
O=C[C@@H]1CCCCCC[C@@H]1F
H -1.513 -0.770 1.912
C 1.498 0.700 -0.629
C 1.273 0.977 0.858
C 0.386 -1.624 2.128
C -0.618 0.252 -2.064
H 1.608 -0.371 -0.801
H -0.092 2.107 -1.078
F -0.179 1.105 2.699
H 2.460 1.141 -0.889
H 0.072 -1.739 -0.473
C -0.580 -0.772 1.336
H -1.476 -2.241 0.107
C -1.547 -0.421 -1.050
H -0.850 1.294 0.830
H -1.242 0.753 -2.807
H 1.994 0.416 1.457
H 0.897 1.683 -2.444
H 1.453 2.035 1.054
O 0.925 -2.616 1.698
H -2.261 -1.010 -1.627
C -0.856 -1.359 -0.049
H -0.081 -0.537 -2.599
H -2.146 0.330 -0.528
H 0.583 -1.281 3.157
C -0.122 0.684 1.363
C 0.413 1.265 -1.560

### O=C[C@@H]1CCCCCC[C@H]1F, C9H15FO

Rotational constants (GHz): 1.485, 0.880, 0.618

26
O=C[C@@H]1CCCCCC[C@H]1F
H 0.546 1.973 -0.339
C -1.200 -0.531 0.680
H -0.240 -0.206 2.553
C 0.689 1.357 -1.227
H 2.260 0.167 -2.054
H 2.710 0.996 -0.584
C 1.902 0.433 -1.056
O -2.435 -0.685 2.753
C -0.006 -0.042 1.501
C -0.624 0.647 -1.582
H -0.431 -0.318 -2.055
H 2.604 -1.451 -0.359
H 2.120 -0.222 1.708
H -3.318 -1.128 1.011
C 1.683 -0.869 -0.292
C -1.598 0.437 -0.436
H -0.981 -1.494 0.203
H -1.174 1.242 -2.311
H 0.927 2.059 -2.027
H 1.277 -1.749 1.605
C -2.419 -0.799 1.551
F -2.778 -0.048 -1.018
C 1.316 -0.742 1.182
H 0.095 1.037 1.390
H 0.927 -1.467 -0.807
H -1.851 1.403 0.010